Computed vibrations (gas phase, harmonic)

CCC(=O)CCC(=O)CCO, C8H14O3:

Vibrational wavenumbers, cm⁻¹: 38, 63, 72, 83, 117, 158, 201, 208, 224, 270, 316, 339, 409, 457, 466, 572, 584, 624, 658, 722, 785, 801, 870, 912, 930, 973, 1008, 1032, 1050, 1073, 1085, 1110, 1148, 1155, 1201, 1232, 1236, 1263, 1300, 1345, 1367, 1395, 1408, 1420, 1425, 1447, 1453, 1461, 1468, 1480, 1502, 1509, 1513, 1759, 1765, 3031, 3032, 3042, 3050, 3057, 3057, 3067, 3098, 3106, 3110, 3122, 3134, 3142, 3727
Zero-point energy: 563.6 kJ/mol
Entropy at 298.15 K (vibrations below 60 cm^-1 counted as 60): 463.2 J/(mol K)
Rotational constants (GHz): 1.747, 0.680, 0.589

CCC(=O)CCC(=O)OC(F)(F)F, C7H9F3O3:

Vibrational wavenumbers, cm⁻¹: 14, 32, 46, 65, 92, 118, 146, 198, 208, 267, 282, 328, 385, 429, 453, 457, 544, 558, 626, 648, 663, 710, 766, 791, 870, 910, 953, 978, 1004, 1038, 1075, 1111, 1142, 1162, 1213, 1243, 1260, 1268, 1293, 1302, 1368, 1403, 1419, 1424, 1452, 1458, 1466, 1502, 1509, 1775, 1857, 3030, 3054, 3058, 3065, 3070, 3101, 3133, 3135, 3141
Zero-point energy: 425.1 kJ/mol
Entropy at 298.15 K (vibrations below 60 cm^-1 counted as 60): 489.1 J/(mol K)
Rotational constants (GHz): 1.853, 0.350, 0.332